# Tautomers, calculated (gas phase, 298.15 K, ±1.7 kJ/mol)

tautomer A	tautomer B	ΔH (A to B) (kJ/mol)	ΔG (A to B) (kJ/mol)
CSC(=O)CCC(=O)O	CSC(O)=CCC(=O)O	74	77
CSC(=O)CCC(=O)O	CSC(=O)CC=C(O)O	90	93
CSC(=O)CCC(=O)O	CSC(O)=CC=C(O)O	159	161
CSC(=O)CCC(C)=O	CSC(=O)CC=C(C)O	36	40
CSC(=O)CCC(C)=O	C=C(O)CCC(=O)SC	48	53
CSC(=O)CCC(C)=O	C=C(O)CC=C(O)SC	131	135
CSC(=O)CCC(C)=O	CSC(O)=CCC(C)=O	73	76
CSC(=O)CN	CSC(O)=CN	60	62
CSC(=O)CN	CSC(O)C=N	59	64
CSC(=O)COC(C)=O	CSC(O)=COC(C)=O	77	76
CSC(=O)COC(C)=O	C=C(O)OC=C(O)SC	191	191
CSC(=O)COC(C)=O	C=C(O)OCC(=O)SC	111	113